**Calculated reaction thermochemistry (isolated molecules, 298.15 K, ±4 kJ/mol)**

reaction	type	heat of reaction (kJ/mol)	Gibbs energy of reaction (kJ/mol)
COc1ccc(C=CN(C)CNC(C)=O)cc1 + ClCl ⇌ COc1ccc(C=CN(C)CNC(C)=O)cc1Cl + Cl	chlorination of the aromatic ring	-117	-115
COc1ccc(C=CN(C)CNC(C)=O)cc1 + O[N+](=O)[O-] ⇌ COc1ccc(C=CN(C)CNC(C)=O)cc1[N+](=O)[O-] + O	nitration of the aromatic ring with nitric acid	-106	-100